Calculated conformers (isolated molecules, atoms numbered as in the SMILES, hydrogens last, machine-learned potential, ±0.4 kJ/mol)

N#Cc1ccc(CC(=O)O/N=C/N)cc1:

{"conformer": "1", "shape": "C5-C6-C7-C8 61°; C6-C7-C8-O9 -84°; C7-C8-O10-N11 -178°; C8-O10-N11-C12 164°; N11-C12-N13-H21 14°", "energy_above_the_lowest_kj_per_mol": 0.0}
{"conformer": "2", "shape": "C5-C6-C7-C8 69°; C6-C7-C8-O9 -81°; C7-C8-O10-N11 -176°; C8-O10-N11-C12 -179°; N11-C12-N13-H21 -152°", "energy_above_the_lowest_kj_per_mol": 0.5}
{"conformer": "3", "shape": "C5-C6-C7-C8 111°; C6-C7-C8-O9 89°; C7-C8-O10-N11 177°; C8-O10-N11-C12 -174°; N11-C12-N13-H21 153°", "energy_above_the_lowest_kj_per_mol": 0.6}

O=[N+]([O-])[C@@H]1CC[C@@H]2CN[C@@H](C(F)(F)F)[C@H](C(F)(F)F)[C@@H]21:

{"conformer": "1", "shape": "O1-N2-C4-C5 83°; N9-C10-C11-F12 -49°; C10-C15-C16-F17 -51°; C6 on C7 equatorial; C11 on C10 equatorial; C16 on C15 equatorial; C4 on C20 axial", "energy_above_the_lowest_kj_per_mol": 0.0}
{"conformer": "2", "shape": "O1-N2-C4-C5 -164°; N9-C10-C11-F12 66°; C10-C15-C16-F17 78°; C6 on C7 equatorial; C11 on C10 equatorial; C16 on C15 equatorial; C4 on C20 axial", "energy_above_the_lowest_kj_per_mol": 2.6}
{"conformer": "3", "shape": "O1-N2-C4-C5 77°; N9-C10-C11-F12 65°; C10-C15-C16-F17 -179°", "energy_above_the_lowest_kj_per_mol": 13.9}
{"conformer": "4", "shape": "O1-N2-C4-C5 77°; N9-C10-C11-F12 69°; C10-C15-C16-F17 179°", "energy_above_the_lowest_kj_per_mol": 22.6}

O=[N+]([O-])[C@@H]1CC[C@@H]2CN[C@H](C(F)(F)F)[C@@H](C(F)(F)F)[C@@H]21:

{"conformer": "1", "shape": "O1-N2-C4-C5 -95°; N9-C10-C11-F12 -72°; C10-C15-C16-F17 54°", "energy_above_the_lowest_kj_per_mol": 0.0}
{"conformer": "2", "shape": "O1-N2-C4-C5 46°; N9-C10-C11-F12 165°; C10-C15-C16-F17 -84°", "energy_above_the_lowest_kj_per_mol": 3.3}
{"conformer": "3", "shape": "O1-N2-C4-C5 81°; N9-C10-C11-F12 160°; C10-C15-C16-F17 -71°", "energy_above_the_lowest_kj_per_mol": 5.4}